## Calculated enthalpies of isomers (gas phase, 298.15 K, machine-learned potential, ±0.3 kcal/mol)

### C11H12O2

| isomer | relative enthalpy (kcal/mol) |
| --- | --- |
| C=C[C@H](O/C=C\O)c1ccccc1 | 0.0 |
| C=C[C@H](O/C=C/O)c1ccccc1 | 4.4 |

### C13H24N2O

| isomer | relative enthalpy (kcal/mol) |
| --- | --- |
| CC(=O)N[C@]1(C)CCCC[C@H]2CNCC[C@@H]21 | 0.0 |
| CC(=O)N[C@]1(C)CCCC[C@@H]2CNCC[C@H]21 | 0.5 |
| CC(=O)N[C@]1(C)CCCC[C@H]2CNCC[C@H]21 | 2.3 |
| CC(=O)N[C@]1(C)CCCC[C@@H]2CNCC[C@@H]21 | 2.4 |

### C16H31N2O3PS

| isomer | relative enthalpy (kcal/mol) |
| --- | --- |
| CP(C)/C=C/[C@H]1CCC[C@]2(CO)[C@H]1CCC[C@H](N)[C@H]2S(N)(=O)=O | 0.0 |
| CP(C)/C=C/[C@H]1CCC[C@]2(CO)[C@H]1CCC[C@@H](N)[C@H]2S(N)(=O)=O | 1.2 |
| CP(C)/C=C\[C@H]1CCC[C@]2(CO)[C@H]1CCC[C@@H](N)[C@H]2S(N)(=O)=O | 2.6 |
| CP(C)/C=C\[C@H]1CCC[C@]2(CO)[C@@H](S(N)(=O)=O)[C@@H](N)CCC[C@H]12 | 6.1 |